## Conformers (computed, isolated molecules, atoms numbered as in the SMILES, hydrogens last, from a machine-learned potential, ±0.4 kJ/mol)

### S/C=C\C=C/Br

| conformer | shape | energy above the lowest (kJ/mol) |
| --- | --- | --- |
| 1 | H7-S1-C2-C3 179°; C2-C3-C4-C5 -180° | 0.00 |
| 2 | H7-S1-C2-C3 -11°; C2-C3-C4-C5 173° | 3.28 |
| 3 | H7-S1-C2-C3 -1°; C2-C3-C4-C5 -61° | 15.63 |
| 4 | H7-S1-C2-C3 -157°; C2-C3-C4-C5 -57° | 18.72 |

### S/C=C\C=C/C1CC1

| conformer | shape | energy above the lowest (kJ/mol) |
| --- | --- | --- |
| 1 | H9-S1-C2-C3 180°; C2-C3-C4-C5 179°; C4-C5-C6-C7 145° | 0.00 |
| 2 | H9-S1-C2-C3 -2°; C2-C3-C4-C5 -56°; C4-C5-C6-C7 -151° | 5.61 |
| 3 | H9-S1-C2-C3 170°; C2-C3-C4-C5 175°; C4-C5-C6-C7 -50° | 7.54 |
| 4 | H9-S1-C2-C3 -10°; C2-C3-C4-C5 173°; C4-C5-C6-C7 146° | 10.04 |
| 5 | H9-S1-C2-C3 -13°; C2-C3-C4-C5 171°; C4-C5-C6-C7 40° | 15.67 |

### S/C=C\C=C\C1CC1

| conformer | shape | energy above the lowest (kJ/mol) |
| --- | --- | --- |
| 1 | H9-S1-C2-C3 166°; C2-C3-C4-C5 177°; C4-C5-C6-C7 -17° | 0.00 |
| 2 | H9-S1-C2-C3 -4°; C2-C3-C4-C5 178°; C4-C5-C6-C7 -19° | 2.41 |
| 3 | H9-S1-C2-C3 -3°; C2-C3-C4-C5 179°; C4-C5-C6-C7 32° | 4.04 |
| 4 | H9-S1-C2-C3 8°; C2-C3-C4-C5 44°; C4-C5-C6-C7 -144° | 7.36 |
| 5 | H9-S1-C2-C3 -7°; C2-C3-C4-C5 -43°; C4-C5-C6-C7 24° | 15.52 |

### S/C=C/C=C/Cl

| conformer | shape | energy above the lowest (kJ/mol) |
| --- | --- | --- |
| 1 | H7-S1-C2-C3 0°; C2-C3-C4-C5 180° | 0.00 |
| 2 | H7-S1-C2-C3 179°; C2-C3-C4-C5 -180° | 1.05 |
| 3 | H7-S1-C2-C3 -152°; C2-C3-C4-C5 34° | 11.79 |
| 4 | H7-S1-C2-C3 -4°; C2-C3-C4-C5 -36° | 12.18 |

### S/C=C\C=C\Cl

| conformer | shape | energy above the lowest (kJ/mol) |
| --- | --- | --- |
| 1 | H7-S1-C2-C3 -179°; C2-C3-C4-C5 -180° | 0.00 |
| 2 | H7-S1-C2-C3 0°; C2-C3-C4-C5 180° | 2.29 |
| 3 | H7-S1-C2-C3 -167°; C2-C3-C4-C5 -24° | 9.65 |
| 4 | H7-S1-C2-C3 -8°; C2-C3-C4-C5 -45° | 12.77 |

### S/C=C/C=C/c1ccco1

| conformer | shape | energy above the lowest (kJ/mol) |
| --- | --- | --- |
| 1 | H11-S1-C2-C3 0°; C2-C3-C4-C5 180°; C4-C5-C6-C7 -180° | 0.00 |
| 2 | H11-S1-C2-C3 -178°; C2-C3-C4-C5 180°; C4-C5-C6-C7 -180° | 1.17 |
| 3 | H11-S1-C2-C3 -1°; C2-C3-C4-C5 180°; C4-C5-C6-C7 0° | 5.35 |
| 4 | H11-S1-C2-C3 -179°; C2-C3-C4-C5 180°; C4-C5-C6-C7 0° | 6.62 |
| 5 | H11-S1-C2-C3 -5°; C2-C3-C4-C5 -30°; C4-C5-C6-C7 178° | 13.45 |